## Reaction enthalpies from bond strengths, computed (isolated molecules, 298.15 K, bond dissociation enthalpies in kJ/mol, ±2 kJ/mol)

Cc1nnc(Cl)n1C + water, O -> methanol, CO + Cn1cnnc1Cl: ΔH 88.0 kJ/mol
  broken: C-C in Cc1nnc(Cl)n1C 470.5, O-H in water, O 496.4
  formed: C-O in methanol, CO 384.1, C-H in Cn1cnnc1Cl 494.8

[SiH3]C(Br)CBr + water, O -> OCBr + [SiH3]CBr: ΔH 50.4 kJ/mol
  broken: C-C in [SiH3]C(Br)CBr 352.8, O-H in water, O 496.4
  formed: C-O in OCBr 397.4, C-H in [SiH3]CBr 401.4

CC1CCC(=O)O1 + hydrogen peroxide, OO -> O=C1CCC(CO)O1 + water, O: ΔH -258.6 kJ/mol
  broken: C-H in CC1CCC(=O)O1 431.3, O-O in hydrogen peroxide, OO 209.5
  formed: C-O in O=C1CCC(CO)O1 403.0, H-O in water, O 496.4

CCC(O)COOC + hydrogen chloride, Cl -> CCC(Cl)COOC + water, O: ΔH -14.6 kJ/mol
  broken: C-O in CCC(O)COOC 408.3, Cl-H in hydrogen chloride, Cl 431.1
  formed: C-Cl in CCC(Cl)COOC 357.6, O-H in water, O 496.4